## Tautomeric equilibria, calculated (gas phase, 298.15 K, machine-learned potential, ±0.4 kcal/mol)

tautomer A      tautomer B      ΔH (A to B) (kcal/mol)  ΔG (A to B) (kcal/mol)
C=CC(C#CC)N=CC  C=CNC(C#CC)C=C  5.4                     5.8
C=CC(C#N)N=CC   C=CNC(C#N)C=C   5.7                     6.2
C=CC(C)N=CC     C=CNC(C)C=C     5.6                     6.1